Computed conformers (gas phase, atoms numbered as in the SMILES, hydrogens last, ±0.1 kcal/mol)

COC[C@H](Br)CCN(C)C:

| conformer | shape | relative energy (kcal/mol) |
| --- | --- | --- |
| 1 | C1-O2-C3-C4 -180°; O2-C3-C4-Br5 -174°; C3-C4-C6-C7 -172°; C4-C6-C7-N8 55°; C6-C7-N8-C9 66° | 0.00 |
| 2 | C1-O2-C3-C4 78°; O2-C3-C4-Br5 -176°; C3-C4-C6-C7 -169°; C4-C6-C7-N8 56°; C6-C7-N8-C9 -167° | 0.49 |
| 3 | C1-O2-C3-C4 -177°; O2-C3-C4-Br5 73°; C3-C4-C6-C7 -56°; C4-C6-C7-N8 -51°; C6-C7-N8-C9 171° | 0.89 |
| 4 | C1-O2-C3-C4 76°; O2-C3-C4-Br5 -175°; C3-C4-C6-C7 -72°; C4-C6-C7-N8 -53°; C6-C7-N8-C9 169° | 1.26 |
| 5 | C1-O2-C3-C4 -180°; O2-C3-C4-Br5 69°; C3-C4-C6-C7 -77°; C4-C6-C7-N8 63°; C6-C7-N8-C9 -172° | 1.90 |

COC[C@H](Br)CCc1ccc(C)cc1:

| conformer | shape | relative energy (kcal/mol) |
| --- | --- | --- |
| 1 | C1-O2-C3-C4 -174°; O2-C3-C4-Br5 -177°; C3-C4-C6-C7 65°; C4-C6-C7-C8 -70°; C6-C7-C8-C9 -57° | 0.00 |
| 2 | C1-O2-C3-C4 178°; O2-C3-C4-Br5 179°; C3-C4-C6-C7 53°; C4-C6-C7-C8 176°; C6-C7-C8-C9 92° | 0.25 |
| 3 | C1-O2-C3-C4 178°; O2-C3-C4-Br5 -65°; C3-C4-C6-C7 -175°; C4-C6-C7-C8 59°; C6-C7-C8-C9 -100° | 0.25 |
| 4 | C1-O2-C3-C4 178°; O2-C3-C4-Br5 -171°; C3-C4-C6-C7 -76°; C4-C6-C7-C8 -61°; C6-C7-C8-C9 -77° | 0.85 |
| 5 | C1-O2-C3-C4 85°; O2-C3-C4-Br5 -165°; C3-C4-C6-C7 -67°; C4-C6-C7-C8 -60°; C6-C7-C8-C9 123° | 1.17 |

COC[C@H](Br)CCc1ccc(OC)cc1:

| conformer | shape | relative energy (kcal/mol) |
| --- | --- | --- |
| 1 | C1-O2-C3-C4 72°; O2-C3-C4-Br5 -178°; C3-C4-C6-C7 -171°; C4-C6-C7-C8 57°; C6-C7-C8-C9 71° | 0.00 |
| 2 | C1-O2-C3-C4 178°; O2-C3-C4-Br5 -175°; C3-C4-C6-C7 -176°; C4-C6-C7-C8 56°; C6-C7-C8-C9 -106° | 0.18 |
| 3 | C1-O2-C3-C4 -177°; O2-C3-C4-Br5 70°; C3-C4-C6-C7 -172°; C4-C6-C7-C8 58°; C6-C7-C8-C9 -103° | 0.76 |
| 4 | C1-O2-C3-C4 -179°; O2-C3-C4-Br5 -173°; C3-C4-C6-C7 -173°; C4-C6-C7-C8 -180°; C6-C7-C8-C9 81° | 0.97 |
| 5 | C1-O2-C3-C4 -175°; O2-C3-C4-Br5 -177°; C3-C4-C6-C7 64°; C4-C6-C7-C8 -71°; C6-C7-C8-C9 -57° | 1.00 |

COCC[C@H](Br)B(O)O:

| conformer | shape | relative energy (kcal/mol) |
| --- | --- | --- |
| 1 | C1-O2-C3-C4 -168°; O2-C3-C4-C5 52°; C3-C4-C5-Br6 62°; C4-C5-B7-O8 -61°; C5-B7-O8-H18 -178° | 0.00 |
| 2 | C1-O2-C3-C4 179°; O2-C3-C4-C5 -66°; C3-C4-C5-Br6 -147°; C4-C5-B7-O8 138°; C5-B7-O8-H18 -4°; hydrogen bond O9-H···O2 1.77 Å | 1.52 |
| 3 | C1-O2-C3-C4 173°; O2-C3-C4-C5 -57°; C3-C4-C5-Br6 -170°; C4-C5-B7-O8 -135°; C5-B7-O8-H18 -177° | 5.74 |
| 4 | C1-O2-C3-C4 -161°; O2-C3-C4-C5 56°; C3-C4-C5-Br6 66°; C4-C5-B7-O8 -65°; C5-B7-O8-H18 178° | 5.93 |

COCC[C@H](Br)CF:

| conformer | shape | relative energy (kcal/mol) |
| --- | --- | --- |
| 1 | C1-O2-C3-C4 178°; O2-C3-C4-C5 -59°; C3-C4-C5-Br6 -66°; C4-C5-C7-F8 -63° | 0.00 |
| 2 | C1-O2-C3-C4 176°; O2-C3-C4-C5 -60°; C3-C4-C5-Br6 -65°; C4-C5-C7-F8 -174° | 1.11 |
| 3 | C1-O2-C3-C4 -75°; O2-C3-C4-C5 -55°; C3-C4-C5-Br6 -70°; C4-C5-C7-F8 -63° | 1.29 |
| 4 | C1-O2-C3-C4 178°; O2-C3-C4-C5 53°; C3-C4-C5-Br6 177°; C4-C5-C7-F8 51° | 1.32 |
| 5 | C1-O2-C3-C4 -180°; O2-C3-C4-C5 -177°; C3-C4-C5-Br6 -67°; C4-C5-C7-F8 -63° | 1.33 |